Bond lengths and angles (computed, isolated molecules, atoms numbered as in the SMILES, hydrogens last):

COC(=O)/C=C(\c1ccc(C#N)cc1)C1CC1:

bond,length (Å)
C1-O2,1.430
O2-C3,1.348
C3=O4,1.206
C3-C5,1.476
C5=C6,1.344
C6-C7,1.484
C7:C8,1.396
C8:C9,1.387
C9:C10,1.395
C10-C11,1.434
C11#N12,1.158
C10:C13,1.396
C13:C14,1.384
C6-C15,1.486
C15-C16,1.517
C16-C17,1.499
C14:C7,1.395
C17-C15,1.498
C1-H18,1.087
C1-H19,1.084
C1-H20,1.087
C5-H21,1.080
C8-H22,1.081
C9-H23,1.080
C13-H24,1.080
C14-H25,1.080
C15-H26,1.082
C16-H27,1.080
C16-H28,1.079
C17-H29,1.079
C17-H30,1.078

angle,value (degrees)
C1-O2-C3,114.2
O2-C3-O4,123.0
O2-C3-C5,109.5
O4-C3-C5,127.6
C3-C5-C6,125.6
C5-C6-C7,124.2
C5-C6-C15,121.8
C7-C6-C15,114.0
C6-C7-C8,119.9
C6-C7-C14,120.8
C8-C7-C14,119.2
C7-C8-C9,120.6
C8-C9-C10,119.7
C9-C10-C11,119.9

COC(=O)/C=C(\c1ccc(C)cc1)C1CC1:

bond,length (Å)
C1-O2,1.429
O2-C3,1.353
C3=O4,1.206
C3-C5,1.475
C5=C6,1.346
C6-C7,1.482
C7:C8,1.396
C8:C9,1.386
C9:C10,1.396
C10-C11,1.502
C10:C12,1.392
C12:C13,1.391
C6-C14,1.487
C14-C15,1.516
C15-C16,1.500
C13:C7,1.395
C16-C14,1.499
C1-H17,1.087
C1-H18,1.084
C1-H19,1.087
C5-H20,1.080
C8-H21,1.081
C9-H22,1.083
C11-H23,1.091
C11-H24,1.088
C11-H25,1.089
C12-H26,1.082
C13-H27,1.081
C14-H28,1.082
C15-H29,1.080
C15-H30,1.079
C16-H31,1.079
C16-H32,1.078

angle,value (degrees)
C1-O2-C3,114.2
O2-C3-O4,122.6
O2-C3-C5,109.2
O4-C3-C5,128.2
C3-C5-C6,126.5
C5-C6-C7,125.0
C5-C6-C14,120.9
C7-C6-C14,114.1
C6-C7-C8,121.2
C6-C7-C13,120.3
C8-C7-C13,118.4
C7-C8-C9,120.7
C8-C9-C10,121.1
C9-C10-C11,120.7

COC(=O)/C=C(/c1ccc(Cl)cc1)C1CC1:

bond,length (Å)
C1-O2,1.429
O2-C3,1.349
C3=O4,1.209
C3-C5,1.474
C5=C6,1.347
C6-C7,1.490
C7:C8,1.395
C8:C9,1.390
C9:C10,1.388
C10-Cl11,1.731
C10:C12,1.388
C12:C13,1.390
C6-C14,1.476
C14-C15,1.516
C15-C16,1.491
C13:C7,1.395
C16-C14,1.514
C1-H17,1.084
C1-H18,1.087
C1-H19,1.087
C5-H20,1.081
C8-H21,1.082
C9-H22,1.080
C12-H23,1.080
C13-H24,1.081
C14-H25,1.076
C15-H26,1.080
C15-H27,1.079
C16-H28,1.079
C16-H29,1.079

angle,value (degrees)
C1-O2-C3,114.4
O2-C3-O4,122.5
O2-C3-C5,109.5
O4-C3-C5,128.1
C3-C5-C6,126.1
C5-C6-C7,117.1
C5-C6-C14,124.7
C7-C6-C14,118.2
C6-C7-C8,120.9
C6-C7-C13,120.2
C8-C7-C13,118.9
C7-C8-C9,120.9
C8-C9-C10,119.2
C9-C10-Cl11,119.4

COC(=O)/C=C(\c1ccc(Cl)cc1)C1CC1:

bond,length (Å)
C1-O2,1.430
O2-C3,1.351
C3=O4,1.206
C3-C5,1.475
C5=C6,1.345
C6-C7,1.483
C7:C8,1.395
C8:C9,1.387
C9:C10,1.389
C10-Cl11,1.731
C10:C12,1.387
C12:C13,1.389
C6-C14,1.487
C14-C15,1.516
C15-C16,1.499
C13:C7,1.396
C16-C14,1.499
C1-H17,1.087
C1-H18,1.084
C1-H19,1.087
C5-H20,1.080
C8-H21,1.080
C9-H22,1.080
C12-H23,1.080
C13-H24,1.081
C14-H25,1.082
C15-H26,1.079
C15-H27,1.080
C16-H28,1.079
C16-H29,1.078

angle,value (degrees)
C1-O2-C3,114.2
O2-C3-O4,122.7
O2-C3-C5,109.2
O4-C3-C5,128.1
C3-C5-C6,126.5
C5-C6-C7,125.0
C5-C6-C14,121.0
C7-C6-C14,114.0
C6-C7-C8,121.2
C6-C7-C13,120.0
C8-C7-C13,118.7
C7-C8-C9,120.9
C8-C9-C10,119.2
C9-C10-Cl11,119.5

COC(=O)/C=C(/c1ccc([N+](=O)[O-])cc1)C1CC1:

bond,length (Å)
C1-O2,1.430
O2-C3,1.347
C3=O4,1.209
C3-C5,1.475
C5=C6,1.346
C6-C7,1.490
C7:C8,1.396
C8:C9,1.388
C9:C10,1.385
C10-N11,1.469
N11=O12,1.222
N11-O13,1.222
C10:C14,1.386
C14:C15,1.388
C6-C16,1.475
C16-C17,1.514
C17-C18,1.491
C15:C7,1.396
C18-C16,1.516
C1-H19,1.087
C1-H20,1.084
C1-H21,1.087
C5-H22,1.081
C8-H23,1.081
C9-H24,1.078
C14-H25,1.078
C15-H26,1.081
C16-H27,1.076
C17-H28,1.079
C17-H29,1.079
C18-H30,1.079
C18-H31,1.080

angle,value (degrees)
C1-O2-C3,114.4
O2-C3-O4,122.6
O2-C3-C5,109.5
O4-C3-C5,127.9
C3-C5-C6,126.0
C5-C6-C7,116.9
C5-C6-C16,125.0
C7-C6-C16,118.1
C6-C7-C8,120.0
C6-C7-C15,120.7
C8-C7-C15,119.3
C7-C8-C9,120.7
C8-C9-C10,118.4
C9-C10-N11,118.8

COC(=O)/C=C(\c1ccc([N+](=O)[O-])cc1)C1CC1:

bond,length (Å)
C1-O2,1.431
O2-C3,1.348
C3=O4,1.206
C3-C5,1.477
C5=C6,1.344
C6-C7,1.484
C7:C8,1.396
C8:C9,1.386
C9:C10,1.387
C10-N11,1.468
N11=O12,1.222
N11-O13,1.223
C10:C14,1.385
C14:C15,1.388
C6-C16,1.486
C16-C17,1.499
C17-C18,1.499
C15:C7,1.396
C18-C16,1.517
C1-H19,1.087
C1-H20,1.087
C1-H21,1.084
C5-H22,1.080
C8-H23,1.080
C9-H24,1.078
C14-H25,1.078
C15-H26,1.081
C16-H27,1.082
C17-H28,1.078
C17-H29,1.079
C18-H30,1.079
C18-H31,1.080

angle,value (degrees)
C1-O2-C3,114.2
O2-C3-O4,123.0
O2-C3-C5,109.4
O4-C3-C5,127.6
C3-C5-C6,125.7
C5-C6-C7,124.3
C5-C6-C16,121.9
C7-C6-C16,113.9
C6-C7-C8,120.9
C6-C7-C15,119.8
C8-C7-C15,119.3
C7-C8-C9,120.7
C8-C9-C10,118.5
C9-C10-N11,118.9